# Geometry (calculated, isolated molecules, Å, at the energy minimum)

## CN(/C(S)=C/n1cccn1)c1ccc(C(F)F)cc1, C13H13F2N3S

32
CN(/C(S)=C/n1cccn1)c1ccc(C(F)F)cc1
H -2.2435 0.9022 0.2924
C 1.6766 -1.9153 1.2301
H -3.0323 5.1910 2.2673
H -0.7055 5.8464 0.9620
H -1.6668 0.3584 -2.8319
H 1.5672 -4.3046 -1.1548
H 0.1313 -2.6453 -2.2212
F 2.6449 -4.1834 2.5722
C -0.4682 1.0781 -0.7698
C -2.6184 3.2440 1.3370
H -0.1579 -0.4739 -3.2501
H -3.3927 2.5505 1.6128
H -1.5603 -1.3944 -2.6652
N -0.6035 -0.2777 -1.1753
S 0.9675 1.8776 -1.3963
H 0.6853 3.0758 -0.8526
C 1.3724 -3.3705 -0.6487
C 2.8618 -4.1198 1.2288
C 0.2711 -1.2142 -0.6109
H 2.1092 -1.7118 2.1996
N -0.7270 3.8726 0.3094
C 1.9378 -3.1284 0.5947
C 0.8546 -0.9714 0.6420
H 0.6589 -0.0397 1.1517
C -1.0086 -0.4621 -2.5620
C -2.4150 4.5653 1.6499
C -1.2238 4.9036 0.9834
C -1.4443 1.5692 0.0081
F 2.6516 -5.3659 0.7277
N -1.5913 2.8587 0.5337
H 3.9181 -3.8899 1.0883
C 0.5509 -2.4252 -1.2524

Rotational constants (GHz): 0.741, 0.143, 0.132

## CN(C)C#C[C@H]1C[N@@]1C, C7H12N2

21
CN(C)C#C[C@H]1C[N@@]1C
H 3.7180 -0.9912 0.6255
H 3.4109 0.6111 -0.0781
C -2.7729 0.8913 -0.6158
N 1.8147 -0.7872 -0.1878
C -2.3848 0.0165 1.6425
H -1.3343 2.5406 -0.3046
H 2.6630 0.1551 1.4665
H -1.8563 -0.8018 1.1445
N -2.5689 1.1819 0.7918
H -1.8179 0.3064 2.5250
H 2.5352 -0.6700 -2.1832
H -2.7421 -0.1491 -0.9185
C 0.7177 -0.0010 -0.2000
H -3.4889 1.5144 -1.1319
C 2.9686 -0.2134 0.4917
C -0.2845 0.6776 -0.2025
C -1.4799 1.4793 -0.1595
H -3.3666 -0.3320 1.9576
C 2.1394 -1.4005 -1.4691
H 1.2441 -1.8516 -1.8863
H 2.8855 -2.1763 -1.3077

Rotational constants (GHz): 3.727, 0.717, 0.681

## CN(C)C#C[C@H]1Cc2c(Cl)noc21, C9H9ClN2O

22
CN(C)C#C[C@H]1Cc2c(Cl)noc21
C -0.7794 -1.1834 -0.9063
H 1.3246 1.5857 2.1606
H 4.3794 1.2552 0.2286
C 2.0919 1.8613 1.4433
Cl -5.4825 -1.0696 0.6905
H 3.2438 1.7227 -1.0559
N 2.4108 0.7056 0.6131
C -2.7887 -1.2257 -0.1566
H 3.7210 0.0234 -0.8585
C 0.3774 -0.4854 -0.3800
H -1.1878 -2.0933 1.1130
C 1.3370 0.0867 0.0827
O -2.8016 0.5898 -1.4719
N -4.0975 0.4525 -0.9119
H -1.6826 -3.1580 -0.2357
H 2.9886 2.1621 1.9811
C -4.0682 -0.6206 -0.1446
C 3.4979 0.9446 -0.3284
C -1.5877 -2.1298 0.1041
H 1.7341 2.7062 0.8456
C -2.1012 -0.4311 -0.9797
H -0.5294 -1.6989 -1.8333

Rotational constants (GHz): 1.797, 0.262, 0.259

## CN(C)C#CN1CCC[C@](C(C)(C)C)(C(F)(F)F)C1, C14H23F3N2

42
CN(C)C#CN1CCC[C@](C(C)(C)C)(C(F)(F)F)C1
H 3.4644 2.5079 -0.3606
C -0.8829 2.3401 1.4691
H 3.1262 1.6648 1.1530
H -4.1253 -2.9890 -0.8252
C 1.8990 -0.5233 0.1218
H -1.8590 -5.5064 0.4697
H -0.9320 2.7906 2.4600
H -0.3095 0.0797 -1.4988
H -0.5609 -4.3510 0.8128
H -1.4289 2.9982 0.7973
C -3.7243 -3.7096 -0.1189
F 0.4672 2.4740 -2.6530
C -0.5321 0.8236 -0.7396
H 1.0805 3.1825 1.1126
H 2.7094 1.4671 -2.5610
H 3.2404 -0.1348 -2.0625
H -1.9753 -4.4351 1.8817
F -0.3233 3.7083 -1.0914
C 0.5725 2.2219 1.0263
H -4.2261 -3.5766 0.8466
C -1.4802 -1.1131 0.3163
H -1.3281 1.4613 -1.1402
C 3.2553 1.5373 0.0794
N -0.9849 0.1262 0.4532
H 1.6239 -0.4326 1.1712
C 0.7217 1.6742 -0.4152
H -2.6275 1.0516 1.4156
C -1.6348 -4.5080 0.8422
C 2.0503 0.8394 -0.5684
N -2.2843 -3.5237 -0.0121
H -3.9274 -4.7157 -0.4829
C 0.6782 2.8591 -1.3853
C 2.4046 0.5645 -2.0351
H -1.3319 0.4679 2.4633
F 1.7941 3.5987 -1.3847
C -1.8764 -2.2493 0.1654
C -1.5400 0.9633 1.5139
H 1.1560 -1.1562 -0.3608
H 1.5785 0.1128 -2.5831
H 1.0785 1.5374 1.7058
H 4.1341 0.9084 -0.0671
H 2.8600 -1.0362 0.0684

Rotational constants (GHz): 0.648, 0.203, 0.188

## CN(C)C#Cc1cccc(NC(=O)c2ncns2)c1, C13H12N4OS

31
CN(C)C#Cc1cccc(NC(=O)c2ncns2)c1
H -5.3055 3.8878 -1.3106
H 3.6143 -2.2308 4.9358
H 2.6134 -3.2683 3.8963
C -0.2775 0.2495 -1.7602
N -1.4166 1.0409 -1.9919
C 0.0985 0.0727 -0.4299
H 0.1627 -0.1990 -3.8131
H 2.8236 -1.8843 -0.8911
H 0.5698 -1.8210 4.6972
C 0.4585 -0.3390 -2.7877
H 1.7367 -0.8957 5.6671
H -0.4790 0.5331 0.3612
H 3.9720 -2.3557 3.2066
H 0.7364 -0.0681 4.4641
C -4.7675 3.4142 -2.1169
N -3.6634 2.6603 -1.8574
H -1.8708 1.4442 -1.1854
C 1.2762 -0.9841 4.6853
S -4.1429 2.7209 -4.3262
N 2.3254 -1.1739 3.6921
C 1.5935 -0.8783 1.2597
N -5.1735 3.5613 -3.3589
C -3.2077 2.2080 -3.0011
C 1.9569 -1.2881 -1.1350
C 1.9293 -1.0316 2.4134
O -1.6667 0.9787 -4.2847
C -2.0077 1.3378 -3.1719
C 1.5722 -1.1032 -2.4533
C 1.2162 -0.6963 -0.1033
H 2.1476 -1.5620 -3.2449
C 3.1760 -2.3299 3.9449

Rotational constants (GHz): 0.768, 0.116, 0.101